Bonds broken and formed, calculated (isolated molecules, 298.15 K, bond dissociation enthalpies in kJ/mol, machine-learned potential, ±1.8 kJ/mol)

OCCBCCl + F (hydrogen fluoride) → OCCBF + CCl (chloromethane)
Broken: B-C in OCCBCCl 423, F-H in F (hydrogen fluoride) 570
Formed: B-F in OCCBF 711, C-H in CCl (chloromethane) 415
ΔH = 993 - 1126 = -133 kJ/mol